## Calculated heats of reaction (isolated molecules, 298.15 K, ±0.03 eV)

| reaction | reaction enthalpy (eV) |
| --- | --- |
| O=CCCc1cccc(C2CC2)c1 + nitric acid (O[N+](=O)[O-]) → O=CCCc1cc(C2CC2)cc([N+](=O)[O-])c1 + water (O) | -1.337 |
| O=CCCc1cccc(C2CC2)c1 + hydrogen ([H][H]) → OCCCc1cccc(C2CC2)c1 | -0.700 |
| O=CCCc1cccc(C2CC2)c1 + chlorine (ClCl) → O=CCCc1cccc(C2CC2)c1Cl + hydrogen chloride (Cl) | -1.296 |
| O=CCCc1cccc(C2CC2)c1 + hydrogen cyanide (C#N) → N#CC(O)CCc1cccc(C2CC2)c1 | -0.563 |